Conformers (computed, gas phase, atoms numbered as in the SMILES, hydrogens last, ±0.1 kcal/mol)

COC(=O)N1CC[C@H](N(C)C)C1

conformer	shape	relative energy (kcal/mol)
1	C1-O2-C3-O4 -1°; O2-C3-N5-C6 2°; C7-C8-N9-C10 -177°	0.00
2	C1-O2-C3-O4 0°; O2-C3-N5-C6 179°; C7-C8-N9-C10 -177°	0.01
3	C1-O2-C3-O4 1°; O2-C3-N5-C6 -12°; C7-C8-N9-C10 72°	1.63
4	C1-O2-C3-O4 0°; O2-C3-N5-C6 -178°; C7-C8-N9-C10 -55°	1.84
5	C1-O2-C3-O4 1°; O2-C3-N5-C6 2°; C7-C8-N9-C10 71°	1.95

c1nnc2c(NCCOc3cnc[nH]3)nncc2n1

conformer	shape	relative energy (kcal/mol)
1	C4-C5-N6-C7 -158°; C5-N6-C7-C8 63°; N6-C7-C8-O9 55°; C7-C8-O9-C10 -91°; C8-O9-C10-C11 -30°	0.00
2	C4-C5-N6-C7 157°; C5-N6-C7-C8 -89°; N6-C7-C8-O9 71°; C7-C8-O9-C10 -84°; C8-O9-C10-C11 -35°	0.89
3	C4-C5-N6-C7 172°; C5-N6-C7-C8 -77°; N6-C7-C8-O9 -63°; C7-C8-O9-C10 175°; C8-O9-C10-C11 2°	1.80
4	C4-C5-N6-C7 174°; C5-N6-C7-C8 -75°; N6-C7-C8-O9 -61°; C7-C8-O9-C10 -76°; C8-O9-C10-C11 -7°	2.26
5	C4-C5-N6-C7 172°; C5-N6-C7-C8 163°; N6-C7-C8-O9 58°; C7-C8-O9-C10 -179°; C8-O9-C10-C11 -1°	2.28

CC(=O)C/C=N/CCc1ccccc1

conformer	shape	relative energy (kcal/mol)
1	C1-C2-C4-C5 -82°; C2-C4-C5-N6 114°; C5-N6-C7-C8 120°; N6-C7-C8-C9 -58°; C7-C8-C9-C10 -54°	0.00
2	C1-C2-C4-C5 -55°; C2-C4-C5-N6 117°; C5-N6-C7-C8 122°; N6-C7-C8-C9 -62°; C7-C8-C9-C10 116°	0.04
3	C1-C2-C4-C5 169°; C2-C4-C5-N6 -128°; C5-N6-C7-C8 108°; N6-C7-C8-C9 -65°; C7-C8-C9-C10 -82°	0.67

CC(=O)C/C=N\CCc1ccccc1

conformer	shape	relative energy (kcal/mol)
1	C1-C2-C4-C5 -50°; C2-C4-C5-N6 -79°; C5-N6-C7-C8 130°; N6-C7-C8-C9 -64°; C7-C8-C9-C10 -82°	0.00
2	C1-C2-C4-C5 -100°; C2-C4-C5-N6 125°; C5-N6-C7-C8 -126°; N6-C7-C8-C9 70°; C7-C8-C9-C10 -87°	0.47
3	C1-C2-C4-C5 -58°; C2-C4-C5-N6 -80°; C5-N6-C7-C8 -106°; N6-C7-C8-C9 71°; C7-C8-C9-C10 -91°	1.18
4	C1-C2-C4-C5 -51°; C2-C4-C5-N6 -79°; C5-N6-C7-C8 -106°; N6-C7-C8-C9 70°; C7-C8-C9-C10 -90°	1.25

C=C[C@H](CO)C[C@H](C=C)c1ccco1

conformer	shape	relative energy (kcal/mol)
1	C1-C2-C3-C4 -106°; C2-C3-C4-O5 62°; C3-C4-O5-H21 -49°; C2-C3-C6-C7 -66°; C3-C6-C7-C8 -72°	0.00
2	C1-C2-C3-C4 -107°; C2-C3-C4-O5 63°; C3-C4-O5-H21 -49°; C2-C3-C6-C7 -64°; C3-C6-C7-C8 -69°	0.70
3	C1-C2-C3-C4 -107°; C2-C3-C4-O5 60°; C3-C4-O5-H21 -47°; C2-C3-C6-C7 -176°; C3-C6-C7-C8 176°	0.94
4	C1-C2-C3-C4 7°; C2-C3-C4-O5 178°; C3-C4-O5-H21 81°; C2-C3-C6-C7 55°; C3-C6-C7-C8 -175°	1.15
5	C1-C2-C3-C4 -116°; C2-C3-C4-O5 177°; C3-C4-O5-H21 -70°; C2-C3-C6-C7 -67°; C3-C6-C7-C8 -65°	1.76

CC[C@](C)(CC#N)c1nnc(C(=O)O)o1

conformer	shape	relative energy (kcal/mol)
1	C1-C2-C3-C4 179°; C2-C3-C5-C6 57°; C2-C3-C8-N9 123°; N10-C11-C12-O13 -180°; C11-C12-O14-H26 0°; hydrogen bond O14-H···N10 2.19 Å	0.00
2	C1-C2-C3-C4 -60°; C2-C3-C5-C6 63°; C2-C3-C8-N9 -119°; N10-C11-C12-O13 -180°; C11-C12-O14-H26 0°; hydrogen bond O14-H···N10 2.19 Å	1.17
3	C1-C2-C3-C4 -59°; C2-C3-C5-C6 -176°; C2-C3-C8-N9 -113°; N10-C11-C12-O13 178°; C11-C12-O14-H26 0°; hydrogen bond O14-H···N10 2.19 Å	1.29
4	C1-C2-C3-C4 174°; C2-C3-C5-C6 56°; C2-C3-C8-N9 -18°; N10-C11-C12-O13 180°; C11-C12-O14-H26 0°; hydrogen bond O14-H···N10 2.19 Å	1.35
5	C1-C2-C3-C4 179°; C2-C3-C5-C6 57°; C2-C3-C8-N9 122°; N10-C11-C12-O13 0°; C11-C12-O14-H26 -180°	1.69